A distorted molecule: computed forces (eV/Å, ±0.009) and positions (Å); atoms in the order of the SMILES, hydrogens last

**C[Si](C)(C)CO/C=C/Br**

Energy above the relaxed shape: 2.537 eV

| atom | Fx (eV/Å) | Fy (eV/Å) | Fz (eV/Å) | x (Å) | y (Å) | z (Å) |
| --- | --- | --- | --- | --- | --- | --- |
| C1 | -1.321 | -1.111 | 7.351 | -1.207 | 2.363 | 0.124 |
| Si2 | 1.012 | -2.066 | -1.222 | -0.085 | 0.991 | 0.620 |
| C3 | -1.666 | -0.912 | -0.771 | -0.326 | 0.267 | 2.339 |
| C4 | 1.691 | 3.379 | 0.213 | 1.698 | 1.433 | 0.452 |
| C5 | -1.410 | -1.675 | 10.366 | -0.306 | -0.461 | -0.745 |
| O6 | -1.944 | 1.634 | -2.525 | 0.613 | -1.554 | -0.257 |
| C7 | 5.694 | -0.228 | 6.485 | 0.508 | -2.577 | -1.157 |
| C8 | -6.890 | 3.059 | -5.515 | -0.190 | -2.787 | -2.158 |
| Br9 | 0.282 | -1.933 | -1.079 | -0.220 | -4.307 | -3.113 |
| H10 | -0.568 | -1.263 | -1.495 | -1.033 | 3.185 | 0.942 |
| H11 | 0.537 | 0.630 | -0.279 | -2.240 | 1.964 | 0.250 |
| H12 | 0.876 | 2.154 | -5.210 | -1.030 | 2.743 | -0.747 |
| H13 | 0.124 | -0.095 | 0.256 | -0.216 | 1.044 | 3.087 |
| H14 | 1.516 | 0.384 | 0.283 | -1.418 | -0.097 | 2.360 |
| H15 | -0.542 | 0.923 | -0.123 | 0.340 | -0.616 | 2.516 |
| H16 | -0.528 | -0.704 | 0.804 | 1.968 | 1.894 | -0.549 |
| H17 | -0.462 | 0.185 | 0.208 | 2.450 | 0.651 | 0.625 |
| H18 | -0.468 | -2.311 | -1.184 | 1.949 | 2.388 | 1.157 |
| H19 | 0.447 | 0.011 | -0.377 | -1.342 | -0.830 | -0.595 |
| H20 | 1.551 | 1.981 | -7.071 | -0.183 | -0.142 | -1.623 |
| H21 | -0.412 | -0.213 | -0.387 | 1.271 | -3.293 | -0.830 |
| H22 | 2.482 | -1.829 | 1.274 | -1.060 | -2.036 | -2.567 |